Tautomeric equilibria (computed, gas phase, 298.15 K, ±0.4 to 1 kcal/mol)

| tautomer A | tautomer B | ΔH (A to B) (kcal/mol) | ΔG (A to B) (kcal/mol) | B at equilibrium (%) |
| --- | --- | --- | --- | --- |
| Cc1ccc(NS(=O)(=O)C2(S(C)(=O)=O)CCCCCC2N(C)C)[nH]1 | CC1=CCC(=NS(=O)(=O)C2(S(C)(=O)=O)CCCCCC2N(C)C)N1 | 7.6 | 7.7 | <1 |
| Cc1ccc(NS(=O)(=O)C2(S(C)(=O)=O)CCCCCC2N(C)C)[nH]1 | CC1=CCC(NS(=O)(=O)C2(S(C)(=O)=O)CCCCCC2N(C)C)=N1 | 11.3 | 11.2 | <1 |
| Cc1ccc(O)c(O)c1 | C=C1CC=C(O)C(=O)C1 | 18.9 | 19.8 | <1 |
| Cc1ccc(O)c(O)c1 | CC1=CCC(=O)C(=O)C1 | 21.1 | 20.6 | <1 |
| Cc1ccc(O)c(O)c1 | CC1C=CC(=O)C(=O)C1 | 19.5 | 19.7 | <1 |
| Cc1ccc(O)c(O)c1 | CC1=CC(O)C(=O)C=C1 | 21.3 | 21.8 | <1 |
| Cc1ccc(S(=O)(=O)NC(=O)O)cc1O | Cc1ccc(S(=O)(=O)N=C(O)O)cc1O | 7.3 | 8.0 | <1 |
| Cc1ccc(S(=O)(=O)NC(=O)O)cc1O | CC1C=CC(S(=O)(=O)N=C(O)O)=CC1=O | 29.7 | 30.2 | <1 |
| Cc1ccc(S(=O)(=O)NC(=O)O)cc1O | CC1C=CC(S(=O)(=O)NC(=O)O)=CC1=O | 23.9 | 24.1 | <1 |
| Cc1ccc(S(C)(=O)=O)c(C(N)=O)c1OC(F)(F)F | Cc1ccc(S(C)(=O)=O)c(C(=N)O)c1OC(F)(F)F | 14.1 | 14.1 | <1 |
| Cc1ccc2[nH]ccc2c1C(=O)Nc1cccc2c1CCCN2 | Cc1ccc2c(c1=C(O)Nc1cccc3c1CCCN3)=CC=N2 | 36.9 | 37.5 | <1 |
| Cc1ccc2[nH]ccc2c1C(=O)Nc1cccc2c1CCCN2 | CC1=CC=C2N=CC=C2C1C(=O)Nc1cccc2c1CCCN2 | 30.5 | 30.4 | <1 |
| Cc1ccc2[nH]ccc2c1C(=O)Nc1cccc2c1CCCN2 | CC1=CC=C2N=CC=C2C1C(O)=Nc1cccc2c1CCCN2 | 42.4 | 42.0 | <1 |
| Cc1ccc2[nH]ccc2c1C(=O)Nc1cccc2c1CCCN2 | Cc1ccc2[nH]ccc2c1C(O)=Nc1cccc2c1CCCN2 | 11.0 | 10.9 | <1 |
| Cc1ccc2ccccc2c1C(N)=O | Cc1ccc2ccccc2c1C(=N)O | 11.0 | 12.0 | <1 |
| Cc1ccc2nc(CC(O)C(C)(C)C)ccc2c1 | Cc1ccc2c(c1)C=CC(=CC(O)C(C)(C)C)N2 | 15.1 | 14.8 | <1 |
| Cc1ccc2noc(C(C)C3CCC(O)(OC(F)(F)F)N3)c2n1 | C=C1C=Cc2noc(C(C)C3CCC(O)(OC(F)(F)F)N3)c2N1 | 13.9 | 13.7 | <1 |
| Cc1cccc(C(=O)NC2CCNCC(C(C)(C)C)C2)c1 | Cc1cccc(C(O)=NC2CCNCC(C(C)(C)C)C2)c1 | 16.5 | 16.4 | <1 |